# Isomers of C18H27N3OS, computed (isolated molecules, 298.15 K, ±1.4 kJ/mol)

| isomer | relative enthalpy (kJ/mol) |
| --- | --- |
| CO[C@H]1CCc2c(C[C@H]3CC[C@@H]4CCSC[C@H]4C3)nnnc2C1 | 0 |
| CO[C@H]1CCc2c(C[C@H]3CC[C@H]4CCSC[C@@H]4C3)nnnc2C1 | 6 |
| CO[C@H]1CCc2c(C[C@H]3CC[C@H]4CCSC[C@H]4C3)nnnc2C1 | 26 |
| CO[C@H]1CCc2c(C[C@@H]3CC[C@H]4CCSC[C@@H]4C3)nnnc2C1 | 0 |